Computed reaction energies (gas phase, 298.15 K, ±0.03 eV)

| reaction | type | reaction enthalpy (eV) | Gibbs energy of reaction (eV) |
| --- | --- | --- | --- |
| FC1(Cl)CC(OC(F)(F)F)CN1 + Cl -> FC1CC(OC(F)(F)F)CN1 + ClCl | reverse of the chlorination of a saturated carbon | 1.289 | 1.250 |
| FC1CC(OC(F)(F)F)C(Cl)N1 + Cl -> FC1CC(OC(F)(F)F)CN1 + ClCl | reverse of the chlorination of a saturated carbon | 1.374 | 1.351 |
| CN(C)c1cc([N+](=O)[O-])ncc1Cl + Cl -> CN(C)c1ccnc([N+](=O)[O-])c1 + ClCl | reverse of the chlorination of the aromatic ring | 1.039 | 0.980 |
| CN(C)c1ccnc(N)c1 + 2 O -> CN(C)c1ccnc([N+](=O)[O-])c1 + 3 [H][H] | reverse of the reduction of the nitro group with hydrogen | 5.011 | 4.852 |
| CN(C)c1cc([N+](=O)[O-])nc([N+](=O)[O-])c1 + O -> CN(C)c1ccnc([N+](=O)[O-])c1 + O[N+](=O)[O-] | reverse of the nitration of the aromatic ring with nitric acid | 1.193 | 1.140 |
| CN(C)c1cc(Cl)nc([N+](=O)[O-])c1 + Cl -> CN(C)c1ccnc([N+](=O)[O-])c1 + ClCl | reverse of the chlorination of the aromatic ring | 1.301 | 1.279 |
| CN(C)c1cc([N+](=O)[O-])ncc1[N+](=O)[O-] + O -> CN(C)c1ccnc([N+](=O)[O-])c1 + O[N+](=O)[O-] | reverse of the nitration of the aromatic ring with nitric acid | 0.938 | 0.841 |
| CN(CCl)c1ccnc([N+](=O)[O-])c1 + Cl -> CN(C)c1ccnc([N+](=O)[O-])c1 + ClCl | reverse of the chlorination of a saturated carbon | 1.350 | 1.297 |
| COC1(Cl)C(=O)NC(=O)C1c1ccncc1 + Cl -> COC1C(=O)NC(=O)C1c1ccncc1 + ClCl | reverse of the chlorination of a saturated carbon | 1.287 | 1.253 |
| COC1C(=O)NC(=O)C1c1ccncc1[N+](=O)[O-] + O -> COC1C(=O)NC(=O)C1c1ccncc1 + O[N+](=O)[O-] | reverse of the nitration of the aromatic ring with nitric acid | 1.203 | 1.107 |
| COC1C(=O)NC(=O)C1c1ccnc([N+](=O)[O-])c1 + O -> COC1C(=O)NC(=O)C1c1ccncc1 + O[N+](=O)[O-] | reverse of the nitration of the aromatic ring with nitric acid | 1.230 | 1.159 |
| COC1C(=O)NC(=O)C1c1ccncc1Cl + Cl -> COC1C(=O)NC(=O)C1c1ccncc1 + ClCl | reverse of the chlorination of the aromatic ring | 1.270 | 1.230 |
| COC1C(=O)NC(=O)C1(Cl)c1ccncc1 + Cl -> COC1C(=O)NC(=O)C1c1ccncc1 + ClCl | reverse of the chlorination of a saturated carbon | 1.020 | 0.985 |
| COC1C(=O)NC(=O)C1c1ccnc(Cl)c1 + Cl -> COC1C(=O)NC(=O)C1c1ccncc1 + ClCl | reverse of the chlorination of the aromatic ring | 1.330 | 1.298 |
| O=CCC1COOC1 + [H][H] -> OCCC1COOC1 | reverse of the loss of hydrogen from the alcohol | -0.709 | -0.331 |
| OCC(Cl)C1COOC1 + Cl -> OCCC1COOC1 + ClCl | reverse of the chlorination of a saturated carbon | 1.382 | 1.343 |
| CCC1COOC1 + CO -> OCCC1COOC1 + C | reverse of the exchange of groups with methane | -0.242 | -0.154 |
| OCCC1(Cl)COOC1 + Cl -> OCCC1COOC1 + ClCl | reverse of the chlorination of a saturated carbon | 1.282 | 1.236 |
| C=CC1COOC1 + O -> OCCC1COOC1 | reverse of the loss of water | -0.360 | 0.128 |
| CC1COOC1 + CCO -> OCCC1COOC1 + C | reverse of the exchange of groups with methane | -0.111 | -0.016 |
| CCc1cc(C(C)C)cc(Cl)n1 + Cl -> CCc1cc(C(C)C)ccn1 + ClCl | reverse of the chlorination of the aromatic ring | 1.368 | 1.345 |
| CC(C)c1ccnc(C(C)Cl)c1 + Cl -> CCc1cc(C(C)C)ccn1 + ClCl | reverse of the chlorination of a saturated carbon | 1.315 | 1.277 |
| CCc1nccc(C(C)C)c1[N+](=O)[O-] + O -> CCc1cc(C(C)C)ccn1 + O[N+](=O)[O-] | reverse of the nitration of the aromatic ring with nitric acid | 1.142 | 1.074 |
| CC + CCc1ccnc(CC)c1 -> CCc1cc(C(C)C)ccn1 + C | reverse of the exchange of groups with methane | -0.167 | -0.110 |
| CCc1cc(C(C)C)c(Cl)cn1 + Cl -> CCc1cc(C(C)C)ccn1 + ClCl | reverse of the chlorination of the aromatic ring | 1.234 | 1.211 |
| CCC + CCc1cc(C)ccn1 -> CCc1cc(C(C)C)ccn1 + C | reverse of the exchange of groups with methane | -0.164 | -0.053 |
| CC(C)c1ccnc(CCCl)c1 + Cl -> CCc1cc(C(C)C)ccn1 + ClCl | reverse of the chlorination of a saturated carbon | 1.277 | 1.241 |
| CCc1cc(C(C)C)cc([N+](=O)[O-])n1 + O -> CCc1cc(C(C)C)ccn1 + O[N+](=O)[O-] | reverse of the nitration of the aromatic ring with nitric acid | 1.303 | 1.244 |
| C#C + CCC(C)C#N -> C#CCC(C)C#N + C | reverse of the exchange of groups with methane | -0.252 | -0.255 |
| C#CCC(C)(Cl)C#N + Cl -> C#CCC(C)C#N + ClCl | reverse of the chlorination of a saturated carbon | 1.110 | 1.075 |
| C#CC(Cl)C(C)C#N + Cl -> C#CCC(C)C#N + ClCl | reverse of the chlorination of a saturated carbon | 1.073 | 1.047 |
| C#CCC(C)C(N)=O -> C#CCC(C)C#N + O | reverse of the addition of water to the C≡N bond | 0.775 | 0.275 |
| C=CCC(C)C#N -> C#CCC(C)C#N + [H][H] | reverse of the hydrogenation of the C#C bond to C=C | 1.763 | 1.383 |